Computed geometry (gas phase, Å, at the energy minimum):

**C[C@H]1[C@@H]2CNC[C@H]2[C@H](CSc2nccs2)C[C@H]1N, C13H21N3S2**

Rotational constants (GHz): 0.602, 0.195, 0.179

39
C13H21N3S2
H 3.548 2.810 -0.038
C -1.516 -0.762 1.703
H -1.747 -0.109 2.547
N 2.681 -0.222 0.094
C 2.694 2.586 -0.677
H -1.784 0.004 -1.481
C 0.369 1.580 -0.728
H -1.361 -6.220 -0.971
H -2.413 -0.880 1.098
C 1.558 1.977 0.130
H -0.371 3.590 -0.978
C -1.774 -4.062 -0.998
C 2.010 0.757 0.953
S -0.983 -5.077 1.173
C -1.345 -3.386 1.048
H 3.081 -0.956 0.665
H 2.375 3.514 -1.153
H -0.075 -0.966 0.156
C -0.363 -0.199 0.882
H 1.201 2.724 0.849
N -1.709 2.141 -1.749
C -0.784 1.043 0.115
H 1.183 -0.700 2.313
H 0.150 2.861 -2.497
H 3.033 1.897 -1.448
H 2.016 -0.676 -0.519
H -1.870 1.930 -2.721
S -1.173 -2.370 2.458
C 0.837 0.173 1.756
H -2.086 -3.896 -2.017
H -1.057 1.824 0.838
H 0.507 0.915 2.492
H -2.894 0.936 -0.469
C -0.337 2.653 -1.545
C -1.899 0.935 -0.915
N -1.739 -2.994 -0.129
C -1.406 -5.262 -0.482
H 2.767 1.102 1.662
H 0.675 0.783 -1.420

**NCCC(=O)Nc1ccccc1, C9H12N2O**

Rotational constants (GHz): 1.948, 0.533, 0.427

24
C9H12N2O
C 2.882 -1.076 2.375
N -0.272 0.247 -0.059
H 3.704 -1.419 2.984
C 1.668 -0.733 2.957
O -1.973 0.751 1.389
C -2.371 1.076 -0.943
H -3.403 1.044 -0.602
C 1.966 -0.528 0.216
C -2.213 0.231 -2.202
H -3.048 0.447 -2.874
C 3.025 -0.970 0.995
H -0.342 -0.021 2.645
H -0.769 -0.175 -3.606
N -0.907 0.462 -2.834
H -2.146 2.121 -1.175
H 1.545 -0.810 4.029
C 0.746 -0.185 0.805
C -1.527 0.671 0.257
H -0.869 1.399 -3.217
C 0.596 -0.288 2.189
H 3.962 -1.230 0.523
H -0.060 0.253 -1.053
H -2.272 -0.826 -1.941
H 2.079 -0.444 -0.858

**c1ccc(Cc2cc([C@H]3CO3)[nH]n2)cc1, C12H12N2O**

Rotational constants (GHz): 1.515, 0.273, 0.262

27
C12H12N2O
O 3.354 2.151 -2.375
C -1.476 -2.652 2.351
C -1.365 0.121 2.260
H -2.402 -0.530 -0.907
C 3.092 1.249 -3.455
H -1.314 1.202 2.221
C -1.108 -0.546 3.451
H 3.428 0.189 -1.563
C -1.737 -1.979 1.160
H -1.988 -2.539 0.268
C -1.161 -1.936 3.499
H 0.762 -1.046 -0.854
C -1.926 0.145 -0.194
N -0.560 1.969 -1.112
C -1.683 -0.589 1.101
H 1.048 2.997 -1.860
H 3.974 0.834 -3.924
C 2.769 0.880 -2.074
C -0.658 0.686 -0.778
C 0.545 -0.008 -1.039
H -1.523 -3.731 2.380
H -2.603 0.985 -0.037
H -0.962 -2.455 4.426
H -0.867 0.017 4.342
H 2.286 1.548 -4.113
N 0.688 2.096 -1.604
C 1.387 0.942 -1.572